# Binding of pairs of molecules, computed (isolated molecules, best geometry found, against the relaxed molecules far apart, ±0.4 kJ/mol)

{"pair": "methyl formate, COC=O with dimethyl disulfide, CSSC", "interaction_energy_kj_per_mol": -16, "closest_contact": "O···H 2.54 Å"}

18
COC=O and CSSC, interaction energy -16 kJ/mol
C -0.618 -1.606 -2.977
O -0.285 -0.269 -2.578
C 0.193 -0.164 -1.340
O 0.353 -1.081 -0.578
H 0.270 -2.232 -2.965
H -1.359 -2.025 -2.303
H -1.014 -1.519 -3.981
H 0.410 0.882 -1.108
C 2.053 0.830 1.793
S 0.885 1.775 2.799
S -0.660 2.080 1.516
C -1.627 0.564 1.704
H 2.887 0.583 2.449
H 1.596 -0.084 1.423
H 2.412 1.436 0.966
H -2.497 0.674 1.057
H -1.048 -0.300 1.387
H -1.951 0.456 2.735